Acidities (computed, isolated molecules, 298.15 K, from a machine-learned potential, ±2 kJ/mol)

**CC(=O)Oc1cc(C)[nH]n1**

{"ion_formed": "CC(=O)Oc1cc(C)[n-]n1", "atom": "N", "deprotonation_enthalpy_kj_per_mol": 1441.3}
{"ion_formed": "[CH2-]C(=O)Oc1cc(C)[nH]n1", "atom": "C", "deprotonation_enthalpy_kj_per_mol": 1529.9}

**C#CCC(C)CNC(C)=O**

{"ion_formed": "C#CCC(C)C[N-]C(C)=O", "atom": "N", "deprotonation_enthalpy_kj_per_mol": 1490.7}
{"ion_formed": "[C-]#CCC(C)CNC(C)=O", "atom": "C", "deprotonation_enthalpy_kj_per_mol": 1530.8}
{"ion_formed": "C#CCC(C)CNC([CH2-])=O", "atom": "C", "deprotonation_enthalpy_kj_per_mol": 1567.8}

**C=CC(N)C(=O)OCC(C)C**

{"ion_formed": "C=C[C-](N)C(=O)OCC(C)C", "atom": "C", "deprotonation_enthalpy_kj_per_mol": 1479.9}
{"ion_formed": "C=CC([NH-])C(=O)OCC(C)C", "atom": "N", "deprotonation_enthalpy_kj_per_mol": 1604.4}

**O=P(O)(O)OC=CC(F)F**

{"ion_formed": "O=P([O-])(O)OC=CC(F)F", "atom": "O", "deprotonation_enthalpy_kj_per_mol": 1317.3}

**CC(C)C(=O)CCC=O**

{"ion_formed": "CC(C)C(=O)C[CH-]C=O", "atom": "C", "deprotonation_enthalpy_kj_per_mol": 1479.9}
{"ion_formed": "CC(C)C(=O)[CH-]CC=O", "atom": "C", "deprotonation_enthalpy_kj_per_mol": 1486.0}
{"ion_formed": "C[C-](C)C(=O)CCC=O", "atom": "C", "deprotonation_enthalpy_kj_per_mol": 1519.4}

**C#CCC(=O)C=CCC(N)=O**

{"ion_formed": "C#C[CH-]C(=O)C=CCC(N)=O", "atom": "C", "deprotonation_enthalpy_kj_per_mol": 1392.2}
{"ion_formed": "C#CCC(=O)C=C[CH-]C(N)=O", "atom": "C", "deprotonation_enthalpy_kj_per_mol": 1412.2}
{"ion_formed": "C#CCC(=O)C=CCC([NH-])=O", "atom": "N", "deprotonation_enthalpy_kj_per_mol": 1469.3}
{"ion_formed": "[C-]#CCC(=O)C=CCC(N)=O", "atom": "C", "deprotonation_enthalpy_kj_per_mol": 1532.2}

**Cc1ccc(C2CCC2S(C)(=O)=O)cc1**

{"ion_formed": "[CH2-]S(=O)(=O)C1CCC1c1ccc(C)cc1", "atom": "C", "deprotonation_enthalpy_kj_per_mol": 1519.5}
{"ion_formed": "Cc1ccc(C2CC[C-]2S(C)(=O)=O)cc1", "atom": "C", "deprotonation_enthalpy_kj_per_mol": 1536.9}